Calculated reaction thermochemistry (isolated molecules, 298.15 K, machine-learned potential, ±0.8 kcal/mol):

| reaction | type | reaction enthalpy (kcal/mol) | Gibbs energy of reaction (kcal/mol) |
| --- | --- | --- | --- |
| COCC=CC(=O)Cc1ccccc1 + hydrogen chloride (Cl) ⇌ COCC(Cl)CC(=O)Cc1ccccc1 | addition of hydrogen chloride to the C=C bond | -15.2 | -3.5 |
| COCC=CC(=O)Cc1ccccc1 + water (O) ⇌ COCC(O)CC(=O)Cc1ccccc1 | addition of water to the C=C bond | -11.9 | -0.2 |
| COCC=CC(=O)Cc1ccccc1 + nitric acid (O[N+](=O)[O-]) ⇌ COCC=CC(=O)Cc1ccc([N+](=O)[O-])cc1 + water (O) | nitration of the aromatic ring with nitric acid | -30.7 | -29.1 |
| COCC=CC(=O)Cc1ccccc1 + hydrogen chloride (Cl) ⇌ COCCC(Cl)C(=O)Cc1ccccc1 | addition of hydrogen chloride to the C=C bond | -12.8 | -1.4 |
| CS(=O)(=O)CC(=O)C=CCC#N + methane (C) ⇌ CC=CCC#N + CS(=O)(=O)CC=O | exchange of groups with methane | 10.2 | 7.0 |
| CS(=O)(=O)CC(=O)C=CCC#N + hydrogen bromide (Br) ⇌ CS(=O)(=O)CC(=O)CC(Br)CC#N | addition of hydrogen bromide to the C=C bond | -16.0 | -4.8 |
| CS(=O)(=O)CC(=O)C=CCC#N + methanol (CO) ⇌ COC(O)(C=CCC#N)CS(C)(=O)=O | addition of methanol to the carbonyl group | -12.6 | 0.7 |
| CS(=O)(=O)CC(=O)C=CCC#N + methylamine (CN) ⇌ CN=C(C=CCC#N)CS(C)(=O)=O + water (O) | imine formation with methylamine | -3.7 | -2.4 |
| CS(=O)(=O)CC(=O)C=CCC(F)(F)F + hydrogen ([H][H]) ⇌ CS(=O)(=O)CC(=O)CCCC(F)(F)F | hydrogenation of the C=C bond | -30.1 | -21.0 |
| CS(=O)(=O)CC(=O)C=CCC(F)(F)F + hydrogen cyanide (C#N) ⇌ CS(=O)(=O)CC(O)(C#N)C=CCC(F)(F)F | addition of hydrogen cyanide to the carbonyl group | -9.7 | 2.3 |
| CS(=O)(=O)CC(=O)C=CCC(F)(F)F + methanol (CO) ⇌ COC(O)(C=CCC(F)(F)F)CS(C)(=O)=O | addition of methanol to the carbonyl group | -8.3 | 5.1 |
| CS(=O)(=O)CC(=O)C=CCC(F)(F)F + 1,3-butadiene (C=CC=C) ⇌ CS(=O)(=O)CC(=O)C1CC=CCC1CC(F)(F)F | Diels-Alder reaction with 1,3-butadiene | -37.9 | -22.0 |
| CS(=O)(=O)CC(=O)C=CCC1CC1 + hydrogen chloride (Cl) ⇌ CS(=O)(=O)CC(=O)C(Cl)CCC1CC1 | addition of hydrogen chloride to the C=C bond | -11.4 | -0.3 |
| CS(=O)(=O)CC(=O)C=CCC1CC1 + hydrogen ([H][H]) ⇌ CCCCC=CC(=O)CS(C)(=O)=O | opening of the three-membered ring with hydrogen | -36.4 | -28.4 |
| CS(=O)(=O)CC(=O)C=CCC1CC1 + methylamine (CN) ⇌ CN=C(C=CCC1CC1)CS(C)(=O)=O + water (O) | imine formation with methylamine | -2.4 | -1.1 |
| CS(=O)(=O)CC(=O)C=CCC1CC1 + water (O) ⇌ CS(=O)(=O)CC(=O)CC(O)CC1CC1 | addition of water to the C=C bond | -10.4 | 2.2 |
| CS(=O)(=O)CC(=O)C=CCC=O + methanol (CO) ⇌ COC(O)(C=CCC=O)CS(C)(=O)=O | addition of methanol to the carbonyl group | -6.4 | 6.8 |
| CS(=O)(=O)CC(=O)C=CCC=O + hydroxylamine (NO) ⇌ CS(=O)(=O)CC(C=CCC=O)=NO + water (O) | oxime formation | -12.5 | -10.4 |
| CS(=O)(=O)CC(=O)C=CCC=O + methanol (CO) ⇌ COC(O)CC=CC(=O)CS(C)(=O)=O | addition of methanol to the carbonyl group | -14.5 | -0.7 |
| CS(=O)(=O)CC(=O)C=CCC=O + chlorine (ClCl) ⇌ CS(=O)(=O)C(Cl)C(=O)C=CCC=O + hydrogen chloride (Cl) | chlorination of a saturated carbon | -22.1 | -21.5 |
| CS(=O)(=O)CC(=O)C=CCCN + water (O) ⇌ CS(=O)(=O)CC(O)(O)C=CCCN | hydration of the carbonyl group | -4.0 | 7.9 |
| CS(=O)(=O)CC(=O)C=CCCN + chlorine (ClCl) ⇌ CS(=O)(=O)CC(=O)C=CCC(N)Cl + hydrogen chloride (Cl) | chlorination of a saturated carbon | -33.8 | -33.5 |
| CS(=O)(=O)CC(=O)C=CCCN + water (O) ⇌ CS(=O)(=O)CC(=O)CC(O)CCN | addition of water to the C=C bond | -11.4 | 0.2 |
| CS(=O)(=O)CC(=O)C=CCCN + hydrogen chloride (Cl) ⇌ CS(=O)(=O)CC(=O)C(Cl)CCCN | addition of hydrogen chloride to the C=C bond | -8.4 | 2.9 |